# Reaction enthalpies from bond strengths, computed (isolated molecules, 298.15 K, bond dissociation enthalpies in kJ/mol, ±2 kJ/mol)

O=C(O)CCC(F)S + Br -> O=C(O)CBr + CC(F)S; broken C-C in O=C(O)CCC(F)S 363.2, Br-H in Br 364.7; formed C-Br in O=C(O)CBr 259.6, C-H in CC(F)S 427.2; ΔH 727.9 - 686.8 = 41.1 kJ/mol

COc1ccc2c(CN)c[nH]c2c1 + [H][H] -> COc1ccc2c(C)c[nH]c2c1 + N; broken C-N in COc1ccc2c(CN)c[nH]c2c1 303.6, H-H in [H][H] 435.4; formed C-H in COc1ccc2c(C)c[nH]c2c1 372.0, N-H in N 448.6; ΔH 739.0 - 820.6 = -81.6 kJ/mol

CC(C)c1ccc2ccc(C3CC3)cc2n1 + S -> CC(C)S + c1cnc2cc(C3CC3)ccc2c1; broken C-C in CC(C)c1ccc2ccc(C3CC3)cc2n1 404.7, S-H in S 380.5; formed C-S in CC(C)S 308.3, C-H in c1cnc2cc(C3CC3)ccc2c1 443.4; ΔH 785.2 - 751.7 = 33.5 kJ/mol

ON=C(COC(F)(F)F)c1ccc(Cl)cc1 + N -> Nc1ccc(Cl)cc1 + ON=CCOC(F)(F)F; broken C-C in ON=C(COC(F)(F)F)c1ccc(Cl)cc1 468.0, N-H in N 448.6; formed C-N in Nc1ccc(Cl)cc1 437.1, C-H in ON=CCOC(F)(F)F 448.3; ΔH 916.6 - 885.4 = 31.2 kJ/mol

COC(=O)CC1CC1 + N -> COC(=O)C(N)C1CC1 + [H][H]; broken C-H in COC(=O)CC1CC1 377.5, N-H in N 448.6; formed C-N in COC(=O)C(N)C1CC1 321.3, H-H in [H][H] 435.4; ΔH 826.1 - 756.7 = 69.4 kJ/mol